A distorted molecule: calculated positions (Å) and forces (eV/Å, ±0.009); atoms in the order of the SMILES, hydrogens last

C[S@@](=O)[C@H]1C(=O)N[C@H]1[SiH3]

Energy above the relaxed shape: 0.794 eV

| atom | x (Å) | y (Å) | z (Å) | Fx (eV/Å) | Fy (eV/Å) | Fz (eV/Å) |
| --- | --- | --- | --- | --- | --- | --- |
| C1 | 1.315 | -2.269 | 0.960 | 2.498 | 0.114 | -3.394 |
| S2 | 1.307 | -0.498 | 0.434 | -0.076 | -0.318 | 1.010 |
| O3 | 2.248 | -0.265 | -0.681 | -0.123 | -0.346 | -0.197 |
| C4 | -0.368 | -0.537 | -0.237 | 0.631 | -0.628 | 1.182 |
| C5 | -1.418 | -0.433 | 0.856 | -0.330 | 0.481 | 1.050 |
| O6 | -1.786 | -1.107 | 1.768 | -0.145 | -0.833 | 0.507 |
| N7 | -1.761 | 0.836 | 0.484 | 4.193 | -3.486 | -1.972 |
| C8 | -0.892 | 0.756 | -0.704 | -0.795 | 2.914 | -3.285 |
| Si9 | 0.205 | 2.326 | -0.914 | 0.619 | -0.408 | 1.200 |
| H10 | 0.536 | -2.450 | 1.606 | -1.964 | -0.387 | 1.240 |
| H11 | 2.271 | -2.420 | 1.469 | -0.142 | 0.075 | -0.105 |
| H12 | 1.325 | -2.910 | -0.008 | -0.256 | 0.971 | 1.680 |
| H13 | -0.492 | -1.363 | -0.864 | -0.052 | -1.259 | -1.114 |
| H14 | -2.472 | 1.375 | 0.709 | -4.039 | 3.003 | 1.243 |
| H15 | -1.447 | 0.643 | -1.747 | 0.712 | 0.101 | 2.089 |
| H16 | -0.716 | 3.462 | -1.011 | -0.195 | 0.118 | 0.062 |
| H17 | 1.129 | 2.481 | 0.302 | -0.705 | -0.026 | -0.721 |
| H18 | 1.022 | 2.271 | -2.105 | 0.170 | -0.085 | -0.477 |